# Geometry and vibrations, computed (isolated molecules, Å, at the energy minimum)

## Clc1ccc(CCc2ccco2)cc1, C12H11ClO

Vibrational wavenumbers, cm⁻¹: 25, 41, 47, 86, 124, 182, 259, 304, 342, 368, 391, 416, 446, 545, 610, 627, 642, 649, 688, 730, 744, 794, 815, 834, 842, 876, 899, 919, 950, 955, 964, 982, 1020, 1036, 1037, 1101, 1119, 1120, 1155, 1183, 1197, 1227, 1235, 1247, 1280, 1311, 1335, 1356, 1378, 1425, 1439, 1478, 1497, 1532, 1553, 1621, 1647, 1648, 3043, 3053, 3094, 3107, 3172, 3178, 3210, 3211, 3258, 3268, 3293
Zero-point energy: 124.6 kcal/mol
Entropy at 298.15 K (vibrations below 60 cm^-1 counted as 60): 461.3 J/(mol K)
Rotational constants (GHz): 1.178, 0.337, 0.291

25
C12H11ClO
O 1.192 1.269 1.978
C 1.656 0.422 -0.870
Cl -3.973 -0.879 -2.566
H -1.052 -0.018 3.975
H 1.766 1.488 -0.667
C 0.255 0.128 -1.325
H 3.073 -0.162 0.650
C -2.132 0.535 -1.184
H 0.830 -1.460 -2.647
C -2.352 -0.494 -2.089
H 0.022 -1.773 2.154
C 0.002 -0.900 -2.232
C -0.829 0.838 -0.807
H 0.208 2.346 3.448
C 0.260 -0.732 2.282
H -2.969 1.086 -0.782
H 1.937 -1.434 0.209
C 2.030 -0.364 0.399
C -1.294 -1.217 -2.621
C 0.294 1.375 2.997
C -0.305 0.184 3.229
H 2.362 0.166 -1.660
C 1.160 -0.028 1.553
H -1.486 -2.011 -3.327
H -0.655 1.635 -0.096

## Clc1ccc(CCc2cccs2)cc1, C12H11ClS

Vibrational wavenumbers, cm⁻¹: 22, 27, 42, 86, 111, 175, 257, 291, 319, 366, 383, 415, 422, 509, 538, 561, 607, 642, 645, 666, 706, 730, 758, 795, 833, 839, 841, 866, 914, 934, 943, 965, 980, 1021, 1036, 1061, 1094, 1113, 1119, 1137, 1196, 1208, 1227, 1236, 1285, 1310, 1330, 1351, 1376, 1397, 1439, 1482, 1486, 1495, 1532, 1581, 1622, 1647, 3042, 3045, 3088, 3099, 3170, 3178, 3205, 3210, 3211, 3223, 3256
Zero-point energy: 122.5 kcal/mol
Entropy at 298.15 K (vibrations below 60 cm^-1 counted as 60): 469.9 J/(mol K)
Rotational constants (GHz): 1.072, 0.298, 0.259

25
C12H11ClS
C 0.074 -0.170 1.389
H -0.241 1.643 2.474
C 1.383 -0.394 1.812
H -0.575 3.116 0.558
H -0.532 -3.248 0.063
C -0.152 2.126 0.377
H 1.200 0.665 -1.708
C -0.581 1.611 -0.959
C 2.006 -1.620 1.613
H -1.620 -1.052 0.414
C 1.304 -2.637 0.980
C -0.002 -2.446 0.554
H 1.929 0.401 2.305
S -2.209 1.768 -1.498
H -2.684 0.720 -3.649
C -1.899 0.881 -2.931
Cl 2.073 -4.168 0.719
C -0.552 1.188 1.533
H -1.638 1.096 1.557
H -0.191 -0.091 -3.817
C 0.156 0.896 -1.862
C -0.607 -1.211 0.759
H 3.020 -1.790 1.943
H 0.933 2.236 0.368
C -0.597 0.479 -2.995

## FC(F)(F)CC[C@@H]1CO1, C5H7F3O

Vibrational wavenumbers, cm⁻¹: 52, 63, 119, 138, 231, 330, 366, 442, 459, 545, 569, 662, 772, 813, 854, 889, 954, 994, 1072, 1087, 1106, 1164, 1169, 1190, 1204, 1275, 1284, 1293, 1332, 1350, 1425, 1466, 1483, 1498, 1537, 3056, 3074, 3105, 3115, 3124, 3134, 3211
Zero-point energy: 75.8 kcal/mol
Entropy at 298.15 K (vibrations below 60 cm^-1 counted as 60): 392.1 J/(mol K)
Rotational constants (GHz): 4.000, 0.723, 0.709

16
C5H7F3O
C 1.343 -0.859 1.763
F 2.582 -0.555 1.349
H -1.958 1.428 -2.661
C 0.375 -0.937 0.619
H -0.596 -1.214 1.026
C -1.588 1.349 -1.647
C 0.274 0.376 -0.147
C -0.696 0.253 -1.283
F 0.990 0.075 2.656
H 0.714 -1.744 -0.030
H -1.541 2.271 -1.081
H 1.253 0.658 -0.538
F 1.423 -2.022 2.420
H -0.439 -0.467 -2.054
H -0.062 1.169 0.521
O -2.077 0.220 -0.914